## Enthalpies of homolysis of CSC1CCC(C(C)(C)C)C1, calculated (gas phase, 298.15 K, ±0.02 eV)

bond,radicals formed,enthalpy of homolysis (eV)
C-H,[CH2]C(C)(C)C1CCC(SC)C1 + hydrogen atom ([H]),4.411
C-H,CSC1C[CH]C(C(C)(C)C)C1 + hydrogen atom ([H]),4.176
C-H,CSC1[CH]CC(C(C)(C)C)C1 + hydrogen atom ([H]),4.153
C-H,CSC1[CH]C(C(C)(C)C)CC1 + hydrogen atom ([H]),4.118
C-H,CSC1CC[C](C(C)(C)C)C1 + hydrogen atom ([H]),4.093
C-H,[CH2]SC1CCC(C(C)(C)C)C1 + hydrogen atom ([H]),4.040
C-H,CS[C]1CCC(C(C)(C)C)C1 + hydrogen atom ([H]),3.926
C-C,CSC1CCC([C](C)C)C1 + methyl radical ([CH3]),3.754
C-C,CSC1C[CH]CC1 + tert-butyl radical (C[C](C)C),3.577
C-S,methyl radical ([CH3]) + CC(C)(C)C1CCC([S])C1,3.203
C-S,C[S] + CC(C)(C)C1C[CH]CC1,3.056